Calculated reaction enthalpies from bond strengths (isolated molecules, 298.15 K, bond dissociation enthalpies in kcal/mol, machine-learned potential, ±0.5 kcal/mol)

CC(=O)CP(C)C + ammonia, N → methylamine, CN + CP(C)CC=O; broken C-C in CC(=O)CP(C)C 84.1, N-H in ammonia, N 107.2; formed C-N in methylamine, CN 84.2, C-H in CP(C)CC=O 88.4; ΔH 191.3 - 172.6 = 18.7 kcal/mol

O=C(CCl)CBr + water, O → O=C(O)CBr + chloromethane, CCl; broken C-C in O=C(CCl)CBr 78.9, O-H in water, O 118.6; formed C-O in O=C(O)CBr 106.3, C-H in chloromethane, CCl 99.1; ΔH 197.5 - 205.4 = -7.9 kcal/mol

FC(F)Cc1ncns1 + hydrogen, [H][H] → CC(F)F + c1ncsn1; broken C-C in FC(F)Cc1ncns1 106.6, H-H in hydrogen, [H][H] 104.1; formed C-H in CC(F)F 104.9, C-H in c1ncsn1 112.9; ΔH 210.7 - 217.8 = -7.1 kcal/mol